**Conformers, computed (gas phase, atoms numbered as in the SMILES, hydrogens last, machine-learned potential, ±0.4 kJ/mol)**

NC(=O)N(N)[C@@H]1CC[C@@H]([N+](=O)[O-])O[C@@]1(O)F:

conformer  shape                                                                                                                                                                                                            relative energy (kJ/mol)
1          H17-N1-C2-O3 13°; N1-C2-N4-N5 17°; C2-N4-N5-H19 -130°; C2-N4-C6-C7 59°; C8-C9-N10-O11 -81°; N4 on C6 equatorial; N10 on C9 equatorial; O15 on C14 axial; F16 on C14 equatorial; hydrogen bond O15-H···O3 1.69 Å  0.0
2          H17-N1-C2-O3 -176°; N1-C2-N4-N5 11°; C2-N4-N5-H19 -136°; C2-N4-C6-C7 56°; C8-C9-N10-O11 105°; hydrogen bond N5-H···O15 2.22 Å                                                                                    18.7
3          H17-N1-C2-O3 158°; N1-C2-N4-N5 0°; C2-N4-N5-H19 73°; C2-N4-C6-C7 59°; C8-C9-N10-O11 92°; N4 on C6 equatorial; N10 on C9 equatorial; O15 on C14 axial; F16 on C14 equatorial; hydrogen bond O15-H···O3 1.68 Å     19.8
4          H17-N1-C2-O3 143°; N1-C2-N4-N5 -179°; C2-N4-N5-H19 33°; C2-N4-C6-C7 -136°; C8-C9-N10-O11 -6°; N4 on C6 axial; N10 on C9 axial; O15 on C14 equatorial; F16 on C14 axial; hydrogen bond N1-H···O15 2.16 Å          21.4
5          H17-N1-C2-O3 142°; N1-C2-N4-N5 -180°; C2-N4-N5-H19 25°; C2-N4-C6-C7 -132°; C8-C9-N10-O11 94°; N4 on C6 equatorial; N10 on C9 equatorial; O15 on C14 axial; F16 on C14 equatorial                                 24.5

NC(=O)N(N)[C@@H]1CC[C@@H]([N+](=O)[O-])O[C@]1(O)F:

conformer  shape                                                                                                                                                                                                            relative energy (kJ/mol)
1          H17-N1-C2-O3 -14°; N1-C2-N4-N5 -20°; C2-N4-N5-H19 128°; C2-N4-C6-C7 -153°; C8-C9-N10-O11 98°; hydrogen bond O15-H···O3 1.80 Å                                                                                    0.0
2          H17-N1-C2-O3 -13°; N1-C2-N4-N5 -15°; C2-N4-N5-H19 131°; C2-N4-C6-C7 -137°; C8-C9-N10-O11 107°; hydrogen bond O15-H···O11 2.04 Å                                                                                  7.1
3          H17-N1-C2-O3 13°; N1-C2-N4-N5 13°; C2-N4-N5-H19 112°; C2-N4-C6-C7 48°; C8-C9-N10-O11 89°; hydrogen bond O15-H···O11 2.10 Å                                                                                       8.2
4          H17-N1-C2-O3 166°; N1-C2-N4-N5 12°; C2-N4-N5-H19 115°; C2-N4-C6-C7 46°; C8-C9-N10-O11 -81°; N4 on C6 equatorial; N10 on C9 equatorial; O15 on C14 equatorial; F16 on C14 axial; hydrogen bond N5-H···O15 2.20 Å  15.9
5          H17-N1-C2-O3 -13°; N1-C2-N4-N5 -18°; C2-N4-N5-H19 -58°; C2-N4-C6-C7 -162°; C8-C9-N10-O11 -84°; hydrogen bond O15-H···O3 1.79 Å                                                                                   16.1

NC(=O)N(N)[C@@H]1CC[C@H]([N+](=O)[O-])O[C@@]1(O)F:

conformer  shape                                                                                                                                                                                                                                          relative energy (kJ/mol)
1          H17-N1-C2-O3 10°; N1-C2-N4-N5 180°; C2-N4-N5-H19 22°; C2-N4-C6-C7 -135°; C8-C9-N10-O11 49°; N4 on C6 equatorial; N10 on C9 axial; O15 on C14 axial; F16 on C14 equatorial; hydrogen bond O15-H···O12 2.03 Å                                    0.0
2          H17-N1-C2-O3 137°; N1-C2-N4-N5 164°; C2-N4-N5-H19 102°; C2-N4-C6-C7 -148°; C8-C9-N10-O11 178°; N4 on C6 equatorial; N10 on C9 axial; O15 on C14 axial; F16 on C14 equatorial                                                                   1.7
3          H17-N1-C2-O3 -158°; N1-C2-N4-N5 -9°; C2-N4-N5-H19 -67°; C2-N4-C6-C7 -157°; C8-C9-N10-O11 92°; N4 on C6 axial; N10 on C9 equatorial; O15 on C14 equatorial; F16 on C14 axial; hydrogen bond O15-H···O3 1.83 Å                                   5.3
4          H17-N1-C2-O3 167°; N1-C2-N4-N5 -12°; C2-N4-N5-H19 68°; C2-N4-C6-C7 -158°; C8-C9-N10-O11 -86°; N4 on C6 axial; N10 on C9 equatorial; O15 on C14 equatorial; F16 on C14 axial; hydrogen bond O15-H···O3 1.83 Å                                   6.6
5          H17-N1-C2-O3 -12°; N1-C2-N4-N5 180°; C2-N4-N5-H19 89°; C2-N4-C6-C7 33°; C8-C9-N10-O11 -136°; N4 on C6 equatorial; N10 on C9 axial; O15 on C14 axial; F16 on C14 equatorial; hydrogen bond N1-H···O15 1.98 Å; hydrogen bond O15-H···O11 2.01 Å  9.2

NC(=O)N(N)[C@@H]1CC[C@H]([N+](=O)[O-])O[C@]1(O)F:

conformer  shape                                                                                                                                                                                                        relative energy (kJ/mol)
1          H17-N1-C2-O3 -14°; N1-C2-N4-N5 -20°; C2-N4-N5-H19 -105°; C2-N4-C6-C7 -161°; C8-C9-N10-O11 -133°; hydrogen bond O15-H···O3 1.77 Å                                                                             0.0
2          H17-N1-C2-O3 10°; N1-C2-N4-N5 180°; C2-N4-N5-H19 -86°; C2-N4-C6-C7 -135°; C8-C9-N10-O11 11°; N4 on C6 equatorial; N10 on C9 axial; O15 on C14 equatorial; F16 on C14 axial; hydrogen bond N1-H···O15 2.17 Å  10.4
3          H17-N1-C2-O3 9°; N1-C2-N4-N5 177°; C2-N4-N5-H19 32°; C2-N4-C6-C7 -135°; C8-C9-N10-O11 56°; hydrogen bond N1-H···O15 2.24 Å                                                                                   13.1
4          H17-N1-C2-O3 166°; N1-C2-N4-N5 13°; C2-N4-N5-H19 -128°; C2-N4-C6-C7 47°; C8-C9-N10-O11 60°; hydrogen bond N5-H···O15 2.26 Å                                                                                  14.9

CO[C@@]1(C(F)(F)F)NCCC[C@@H]1Cl:

conformer  shape                                                                                             relative energy (kJ/mol)
1          C1-O2-C3-C4 55°; O2-C3-C4-F5 -77°; O2 on C3 axial; C4 on C3 equatorial; Cl13 on C12 axial         0.0
2          C1-O2-C3-C4 -57°; O2-C3-C4-F5 -159°; O2 on C3 equatorial; C4 on C3 axial; Cl13 on C12 equatorial  7.9
3          C1-O2-C3-C4 83°; O2-C3-C4-F5 -51°                                                                 16.4
4          C1-O2-C3-C4 56°; O2-C3-C4-F5 -74°                                                                 22.1
5          C1-O2-C3-C4 168°; O2-C3-C4-F5 65°; O2 on C3 equatorial; C4 on C3 axial; Cl13 on C12 equatorial    23.0

CC(=O)Oc1cc(C=O)on1:

conformer  shape                                                  relative energy (kJ/mol)
1          C1-C2-O4-C5 -180°; C2-O4-C5-C6 0°; C6-C7-C8-O9 0°      0.0
2          C1-C2-O4-C5 180°; C2-O4-C5-C6 -1°; C6-C7-C8-O9 -180°   4.5
3          C1-C2-O4-C5 -13°; C2-O4-C5-C6 131°; C6-C7-C8-O9 0°     17.3
4          C1-C2-O4-C5 -15°; C2-O4-C5-C6 138°; C6-C7-C8-O9 -178°  23.0

16
CC(=O)Oc1cc(C=O)on1 conformer 1, 0.0 kJ/mol
C 2.052 -0.329 2.687
C 0.909 -0.031 1.771
O -0.134 0.471 2.065
O 1.236 -0.429 0.498
C 0.362 -0.263 -0.526
C -0.946 0.283 -0.582
C -1.253 0.151 -1.898
C -2.442 0.500 -2.689
O -3.418 1.016 -2.200
O -0.236 -0.418 -2.572
N 0.793 -0.680 -1.693
H 2.945 0.179 2.332
H 1.801 -0.002 3.689
H 2.255 -1.398 2.676
H -1.546 0.696 0.203
H -2.376 0.254 -3.760

16
CC(=O)Oc1cc(C=O)on1 conformer 2, 4.5 kJ/mol
C -3.321 -0.596 0.336
C -1.840 -0.523 0.519
O -1.206 -0.964 1.431
O -1.287 0.141 -0.546
C 0.053 0.342 -0.616
C 1.115 0.001 0.262
C 2.199 0.492 -0.396
C 3.622 0.473 -0.027
O 4.499 0.950 -0.704
O 1.836 1.070 -1.550
N 0.467 0.973 -1.687
H -3.763 -1.098 1.189
H -3.725 0.409 0.234
H -3.546 -1.136 -0.581
H 1.073 -0.513 1.200
H 3.825 -0.022 0.936

16
CC(=O)Oc1cc(C=O)on1 conformer 3, 17.3 kJ/mol
C -2.447 -0.785 -0.111
C -1.600 -1.857 -0.728
O -1.993 -2.893 -1.158
O -0.222 -1.646 -0.755
C 0.316 -0.438 -0.491
C 1.381 -0.204 0.411
C 1.597 1.127 0.271
C 2.546 2.063 0.896
O 3.355 1.704 1.716
O 0.743 1.653 -0.631
N -0.066 0.647 -1.122
H -3.422 -1.215 0.087
H -2.002 -0.411 0.808
H -2.543 0.052 -0.798
H 1.895 -0.903 1.044
H 2.463 3.107 0.562

16
CC(=O)Oc1cc(C=O)on1 conformer 4, 23.0 kJ/mol
C -0.273 0.707 2.515
C 1.112 0.179 2.298
O 1.962 0.099 3.125
O 1.463 -0.201 1.001
C 0.547 -0.391 0.033
C 0.700 0.038 -1.309
C -0.424 -0.439 -1.903
C -0.891 -0.333 -3.295
O -1.941 -0.776 -3.686
O -1.188 -1.094 -1.013
N -0.557 -1.071 0.218
H -0.280 1.212 3.474
H -0.565 1.390 1.721
H -0.986 -0.114 2.521
H 1.508 0.598 -1.741
H -0.189 0.195 -3.960